Conformers (computed, isolated molecules, atoms numbered as in the SMILES, hydrogens last, ±0.1 kcal/mol):

**CP(C)[C@H]1CC[C@H]2NCN[C@H]2CC1**

conformer: shape; relative energy (kcal/mol)
1: C1-P2-C4-C5 169°; 0.00
2: C1-P2-C4-C5 174°; 1.06
3: C1-P2-C4-C5 60°; 1.18
4: C1-P2-C4-C5 180°; 1.27

**CP(C)[C@@H]1CC[C@H]2NCN[C@H]2CC1**

1: C1-P2-C4-C5 -167°; 0.00
2: C1-P2-C4-C5 81°; 0.83
3: C1-P2-C4-C5 -165°; 2.09
4: C1-P2-C4-C5 -73°; 2.63
5: C1-P2-C4-C5 -56°; 2.93